**Computed proton affinities (gas phase, 298.15 K, machine-learned potential, ±1.9 kJ/mol)**

NNc1cocn1

| ion formed | atom | proton affinity (kJ/mol) |
| --- | --- | --- |
| [NH3+]Nc1cocn1 | N | 879 |
| N[NH2+]c1cocn1 | N | 860 |

NNc1conn1

| ion formed | atom | proton affinity (kJ/mol) |
| --- | --- | --- |
| [NH3+]Nc1conn1 | N | 842 |
| N[NH2+]c1conn1 | N | 816 |

NNc1csc(Cl)c1

| ion formed | atom | proton affinity (kJ/mol) |
| --- | --- | --- |
| N[NH2+]c1csc(Cl)c1 | N | 867 |
| [NH3+]Nc1csc(Cl)c1 | N | 860 |

NNc1n[nH]c2c(F)cncc12

| ion formed | atom | proton affinity (kJ/mol) |
| --- | --- | --- |
| NNc1n[nH]c2c(F)c[nH+]cc12 | N | 957 |
| NNc1[nH+][nH]c2c(F)cncc12 | N | 913 |
| [NH3+]Nc1n[nH]c2c(F)cncc12 | N | 865 |
| N[NH2+]c1n[nH]c2c(F)cncc12 | N | 849 |